Bond lengths and angles (calculated, isolated molecules, atoms numbered as in the SMILES, hydrogens last)

C[Si](C)(C)C[C@@H](O)C=O

bond    length (Å)
C1-Si2  1.870
Si2-C3  1.862
Si2-C4  1.867
Si2-C5  1.891
C5-C6   1.528
C6-O7   1.405
C6-C8   1.506
C8=O9   1.209

angle      value (degrees)
C1-Si2-C3  109.6
C1-Si2-C4  110.1
C1-Si2-C5  107.3
C3-Si2-C4  110.5
C3-Si2-C5  110.6
C4-Si2-C5  108.6
Si2-C5-C6  113.6
C5-C6-O7   111.5
C5-C6-C8   110.0
O7-C6-C8   109.9
C6-C8-O9   122.1

NN[C@@H]1CCC[C@@H]2CCCC[C@@H]2C1

bond     length (Å)
N1-N2    1.425
N2-C3    1.464
C3-C4    1.528
C4-C5    1.529
C5-C6    1.531
C6-C7    1.534
C7-C8    1.531
C8-C9    1.524
C9-C10   1.524
C10-C11  1.524
C11-C12  1.533
C12-C13  1.533
C13-C3   1.528
C12-C7   1.536

angle        value (degrees)
N1-N2-C3     114.5
N2-C3-C4     107.0
N2-C3-C13    110.3
C4-C3-C13    114.8
C3-C4-C5     116.6
C4-C5-C6     115.9
C5-C6-C7     115.8
C6-C7-C8     112.1
C6-C7-C12    114.2
C8-C7-C12    111.5
C7-C8-C9     111.8
C8-C9-C10    110.3
C9-C10-C11   110.2
C10-C11-C12  112.8

CS(=O)(=O)CSC(=O)COC(F)(F)F

bond     length (Å)
C1-S2    1.763
S2=O3    1.433
S2=O4    1.432
S2-C5    1.789
C5-S6    1.791
S6-C7    1.771
C7=O8    1.205
C7-C9    1.518
C9-O10   1.424
O10-C11  1.347
C11-F12  1.334
C11-F13  1.313
C11-F14  1.338

angle        value (degrees)
C1-S2-O3     108.7
C1-S2-O4     108.6
C1-S2-C5     104.4
O3-S2-O4     120.4
O3-S2-C5     105.7
O4-S2-C5     107.9
S2-C5-S6     114.0
C5-S6-C7     97.9
S6-C7-O8     125.1
S6-C7-C9     114.3
O8-C7-C9     120.6
C7-C9-O10    112.4
C9-O10-C11   114.7
O10-C11-F12  111.9

NC(=O)[C@@H](O)/C=C/c1ccc(Cl)cc1

bond      length (Å)
N1-C2     1.349
C2=O3     1.218
C2-C4     1.535
C4-O5     1.401
C4-C6     1.496
C6=C7     1.338
C7-C8     1.467
C8:C9     1.400
C9:C10    1.386
C10:C11   1.391
C11-Cl12  1.729
C11:C13   1.387
C13:C14   1.389
C14:C8    1.397

angle         value (degrees)
N1-C2-O3      124.0
N1-C2-C4      116.1
O3-C2-C4      119.9
C2-C4-O5      108.3
C2-C4-C6      112.2
O5-C4-C6      110.7
C4-C6-C7      122.8
C6-C7-C8      126.8
C7-C8-C9      122.9
C7-C8-C14     118.8
C9-C8-C14     118.2
C8-C9-C10     121.0
C9-C10-C11    119.4
C10-C11-Cl12  119.5